Distorted molecules, computed positions (Å), displacements from the relaxed shape (Å), forces (kJ/mol/Å, ±0.9) and work on the way back, half of force times distance (kJ/mol). Atoms in the order of the SMILES, hydrogens last

C#CCC/C(=N/CCC=C)OC

27
positions, displacements, forces, work
C -0.578 -3.936 3.574 -0.011 -0.012 0.013 25.3 281.3 -181.6 3.0
C -0.503 -2.894 2.922 0.009 0.012 0.006 -10.7 -161.0 105.0 0.7
C -0.446 -1.654 2.113 -0.012 0.041 0.011 178.3 -200.6 -36.3 5.4
C 0.077 -1.976 0.703 0.010 0.037 0.006 -217.5 -137.4 -73.8 3.9
C 0.133 -0.770 -0.183 -0.032 0.014 -0.021 86.1 -137.0 -14.7 2.2
N -0.127 0.359 0.276 -0.004 -0.001 -0.017 -61.2 106.5 9.1 0.0
C 0.001 1.480 -0.636 -0.007 -0.015 -0.024 101.5 100.9 104.8 2.4
C -0.417 2.790 0.072 -0.027 0.026 -0.040 65.1 -173.4 48.7 4.1
C -0.264 4.008 -0.725 0.038 -0.007 -0.018 -137.0 169.8 79.7 3.9
C 0.058 4.099 -2.004 -0.023 0.003 -0.022 17.1 28.1 83.0 1.1
O 0.611 -0.945 -1.461 0.028 -0.015 -0.011 -65.1 111.3 68.9 2.1
C 0.850 -2.223 -1.947 -0.002 0.006 0.012 -56.9 -96.2 -121.9 1.0
H -0.596 -4.829 4.104 0.023 -0.019 -0.038 -6.3 -81.9 53.9 0.3
H 0.248 -0.968 2.545 0.019 0.002 -0.027 7.9 63.1 48.4 0.5
H -1.405 -1.271 2.039 0.006 -0.051 -0.005 -161.3 107.5 -3.0 3.2
H -0.641 -2.766 0.237 -0.040 -0.028 0.009 103.9 124.6 62.4 3.5
H 1.018 -2.487 0.726 -0.026 0.007 -0.032 64.2 -12.1 17.5 1.2
H 1.067 1.546 -0.936 0.028 -0.024 0.036 -52.0 9.7 -9.4 1.0
H -0.594 1.347 -1.505 0.024 0.002 -0.008 -46.8 -24.9 -87.9 0.2
H 0.182 2.876 0.977 -0.051 0.004 -0.026 33.4 4.0 10.8 1.0
H -1.405 2.634 0.502 0.007 -0.017 0.017 -34.8 27.2 -37.0 0.7
H -0.588 4.938 -0.180 -0.009 0.008 0.014 47.6 -81.6 -63.4 1.0
H 0.133 5.030 -2.488 0.019 -0.018 0.002 -3.3 92.1 -46.0 0.9
H 0.382 3.260 -2.528 0.011 0.036 0.023 32.3 -127.3 -92.1 3.2
H -0.058 -2.883 -1.952 -0.015 -0.034 0.011 67.4 63.8 0.7 1.6
H 1.180 -2.060 -2.988 -0.007 0.018 -0.008 -17.5 -27.4 47.5 0.4
H 1.635 -2.718 -1.408 -0.005 0.009 -0.013 39.6 -28.7 26.7 0.4

Sum of the work: 48.8 kJ/mol. Energy above the relaxed shape: 49.4 kJ/mol

C=C/C=C(\C)C(=O)C(C)C

24
positions, displacements, forces, work
C -0.549 -2.922 2.341 -0.010 0.011 0.064 231.6 136.1 -294.3 9.8
C -1.118 -1.834 1.808 0.029 0.001 0.001 -219.5 57.0 71.5 3.1
C -0.540 -0.980 0.779 -0.002 0.005 -0.021 128.6 -250.3 132.7 2.1
C -1.041 0.130 0.325 0.014 -0.021 0.039 -108.6 292.9 -182.0 7.4
C -2.373 0.738 0.692 0.004 -0.001 0.018 -6.9 24.6 -23.9 0.2
C -0.296 0.941 -0.734 0.009 0.001 0.000 -91.0 83.7 10.4 0.4
O -0.803 1.988 -1.152 -0.004 0.019 0.007 44.7 -111.3 45.4 1.0
C 1.065 0.519 -1.210 -0.008 0.018 -0.002 93.2 -93.9 36.8 1.3
C 1.416 1.088 -2.557 0.042 0.007 0.024 -161.8 -136.1 -204.9 6.3
C 2.131 0.996 -0.174 0.014 0.035 0.011 -128.0 -159.4 27.4 3.5
H 0.427 -3.236 1.913 -0.012 -0.008 -0.007 -59.1 21.1 50.4 -0.1
H -0.976 -3.560 2.999 0.028 -0.005 -0.028 -134.0 -146.3 195.7 4.3
H -2.161 -1.529 2.163 -0.038 0.041 -0.025 156.3 -51.7 -38.6 3.5
H 0.427 -1.316 0.418 -0.005 0.003 -0.037 -3.1 1.7 -0.1 0.0
H -2.238 1.732 1.132 -0.006 0.007 0.016 7.8 -22.8 0.7 0.1
H -2.930 0.116 1.384 -0.015 0.000 0.004 -3.0 3.7 -0.5 0.0
H -2.988 0.923 -0.208 0.007 0.033 0.002 36.2 -25.0 33.8 0.3
H 1.104 -0.602 -1.272 0.006 -0.015 0.000 -1.7 92.8 8.9 0.7
H 0.623 0.734 -3.341 -0.020 -0.019 -0.022 141.6 49.5 120.8 3.2
H 1.331 2.148 -2.575 -0.016 -0.020 -0.026 17.4 84.5 12.7 1.1
H 2.404 0.758 -2.910 0.041 -0.006 0.000 -31.7 15.0 23.7 0.7
H 3.092 0.618 -0.486 -0.020 -0.030 0.012 34.9 17.0 -1.3 0.6
H 2.088 2.058 -0.119 -0.020 0.009 -0.004 23.5 78.3 8.9 -0.1
H 1.875 0.556 0.809 -0.049 0.000 0.001 32.7 38.7 -34.5 0.8

Sum of the work: 50.3 kJ/mol. Energy above the relaxed shape: 50.9 kJ/mol

C/C(=N\O)C1CC1

16
positions, displacements, forces, work
C 0.608 -1.434 0.292 0.013 -0.027 0.021 -142.1 129.4 -65.0 3.4
C 0.317 -0.254 -0.638 0.025 0.008 0.007 -55.1 -67.0 39.3 0.8
N 0.589 -0.283 -1.885 -0.018 -0.018 0.001 62.5 -56.0 -28.4 0.1
O 1.277 -1.522 -2.236 0.020 -0.053 -0.002 -55.4 92.7 35.9 3.0
C -0.421 0.954 -0.180 -0.022 -0.001 -0.005 44.1 -11.9 19.8 0.5
C -0.194 1.494 1.231 -0.034 0.014 0.013 28.6 -95.3 -30.7 1.4
C -1.509 0.833 0.852 -0.029 -0.029 -0.020 100.3 223.1 -46.2 4.2
H 1.647 -1.557 0.281 -0.020 0.035 -0.009 146.3 -42.0 27.0 2.3
H 0.227 -1.219 1.284 -0.024 -0.002 0.000 12.7 -13.1 12.8 0.1
H 0.140 -2.325 -0.109 0.018 -0.011 -0.008 -2.7 -10.5 -1.6 0.0
H 1.452 -1.335 -3.159 0.024 0.001 0.009 5.9 -11.6 -11.5 0.0
H -0.556 1.682 -0.969 -0.018 -0.009 -0.017 -5.0 -3.2 10.9 0.0
H -0.089 2.557 1.345 0.022 0.006 0.009 -31.4 16.2 -0.4 0.3
H 0.491 0.923 1.863 -0.014 0.001 0.004 -30.4 17.4 -24.8 -0.2
H -2.325 1.519 0.736 0.008 0.008 -0.016 -35.5 -8.9 -5.3 0.1
H -1.710 -0.093 1.262 -0.007 0.019 -0.016 -42.7 -159.1 67.9 1.9

Sum of the work: 18.0 kJ/mol. Energy above the relaxed shape: 18.3 kJ/mol

C=C[C@@H](S/C=C/S)C(C)=O

20
positions, displacements, forces, work
C 0.205 -2.926 0.004 0.035 -0.022 -0.015 -316.4 199.7 149.5 8.9
C 0.236 -1.593 -0.213 -0.022 0.007 0.025 214.7 -79.3 -155.8 4.6
C -0.764 -0.595 0.145 0.013 0.024 -0.043 -182.5 -130.1 300.5 9.2
S -0.158 0.506 1.543 0.028 0.001 0.022 -20.8 -32.1 -38.1 0.7
C 1.192 1.235 0.718 0.003 -0.022 -0.018 138.7 -51.5 175.4 0.8
C 2.433 1.216 1.281 0.034 0.007 -0.023 -194.1 -14.8 -49.8 2.8
S 3.835 2.020 0.730 -0.007 0.003 -0.010 101.0 10.2 23.0 0.5
C -1.243 0.321 -0.910 0.006 0.027 0.023 -97.9 -27.0 -57.6 1.3
C -2.685 0.782 -0.875 -0.013 0.005 -0.027 51.3 -78.5 123.6 2.2
O -0.497 0.615 -1.801 0.001 -0.008 0.023 74.8 64.5 -96.6 1.3
H 0.940 -3.572 -0.295 0.000 0.017 0.009 169.2 -122.9 -71.2 1.4
H -0.671 -3.371 0.559 -0.002 -0.053 -0.002 97.9 44.4 -61.7 1.2
H 1.107 -1.186 -0.800 0.007 0.010 -0.017 -88.2 -41.3 69.1 1.1
H -1.632 -1.151 0.673 -0.003 -0.031 0.024 100.9 97.7 -83.4 2.7
H 0.970 1.735 -0.168 -0.038 -0.068 0.014 -13.3 78.4 -135.8 3.4
H 2.560 0.676 2.195 0.000 0.039 -0.013 19.4 -24.3 36.7 0.7
H 3.291 2.615 -0.308 0.003 0.026 0.027 -28.1 27.8 -51.8 0.4
H -2.850 1.572 -1.557 -0.016 -0.008 0.003 -9.1 69.2 -69.8 0.3
H -2.889 1.109 0.146 0.012 -0.003 -0.017 -24.2 0.3 -8.7 0.1
H -3.332 -0.070 -1.101 0.005 -0.014 -0.019 6.8 9.8 2.7 0.1

Sum of the work: 43.5 kJ/mol. Energy above the relaxed shape: 43.4 kJ/mol